Geometry, calculated (gas phase, Å, at the energy minimum)

**C[Si](C)(C)/C=C/[C@H](O)Oc1ccccc1, C12H18O2Si**

33
C12H18O2Si
C 3.6534 2.0430 -2.0745
Si 3.0320 0.4139 -1.4056
C 4.4174 -0.4574 -0.5048
C 2.3980 -0.6551 -2.7972
C 1.6503 0.7376 -0.1949
C 0.4032 0.2808 -0.3464
C -0.7197 0.5266 0.6235
O -0.2972 0.9851 1.8698
O -1.4160 -0.7014 0.7109
C -2.6949 -0.6774 1.2053
C -3.2573 0.4061 1.8736
C -4.5778 0.3188 2.3117
C -5.3265 -0.8308 2.1040
C -4.7443 -1.9139 1.4496
C -3.4350 -1.8403 1.0002
H 4.0274 2.6827 -1.2740
H 4.4696 1.8838 -2.7812
H 2.8610 2.5839 -2.5927
H 4.7760 0.1396 0.3350
H 5.2640 -0.6372 -1.1692
H 4.0869 -1.4199 -0.1131
H 1.6036 -0.1589 -3.3562
H 2.0081 -1.6032 -2.4245
H 3.2046 -0.8801 -3.4966
H 1.8484 1.3348 0.6937
H 0.1165 -0.3060 -1.2123
H -1.3997 1.2946 0.2458
H 0.3686 0.3697 2.1924
H -2.6763 1.2907 2.0801
H -5.0132 1.1610 2.8311
H -6.3479 -0.8870 2.4504
H -5.3138 -2.8171 1.2826
H -2.9693 -2.6671 0.4836

Rotational constants (GHz): 1.533, 0.181, 0.173

**C[Si](C)(C)/C=C\[C@H](O)Oc1ccccc1, C12H18O2Si**

33
C12H18O2Si
C -0.1925 1.2693 -2.4350
Si -0.2961 -0.5463 -2.8579
C -1.3474 -0.7459 -4.3914
C 1.4039 -1.2417 -3.1979
C -1.1849 -1.5348 -1.5295
C -1.1638 -1.4034 -0.1970
C -0.2915 -0.4238 0.5398
O 1.0302 -0.4273 0.0693
O -0.3748 -0.7821 1.9001
C 0.0505 0.1307 2.8304
C -0.3053 -0.1533 4.1475
C 0.0652 0.7118 5.1648
C 0.7890 1.8668 4.8787
C 1.1439 2.1372 3.5651
C 0.7873 1.2727 2.5315
H 0.5018 1.4552 -1.6174
H 0.1562 1.8280 -3.3057
H -1.1712 1.6662 -2.1608
H -0.9064 -0.2169 -5.2374
H -1.4450 -1.7964 -4.6705
H -2.3512 -0.3481 -4.2359
H 2.0823 -1.0479 -2.3678
H 1.3658 -2.3182 -3.3692
H 1.8272 -0.7786 -4.0911
H -1.8639 -2.3000 -1.9008
H -1.7907 -2.0130 0.4433
H -0.6375 0.6050 0.4163
H 1.3123 -1.3457 0.0211
H -0.8759 -1.0484 4.3488
H -0.2170 0.4859 6.1833
H 1.0758 2.5418 5.6717
H 1.7156 3.0240 3.3311
H 1.1080 1.4772 1.5226

Rotational constants (GHz): 1.472, 0.220, 0.208

**C=C[C@H](N/C=C/c1ccco1)c1ccc(F)cc1, C15H14FNO**

32
C15H14FNO
C -3.0364 1.1527 2.6756
C -2.1703 0.1817 2.3942
C -1.2759 0.1912 1.1874
N -1.6025 -0.9516 0.3531
C -1.1993 -0.9701 -0.9719
C -0.2722 -0.1707 -1.5296
C 0.1311 -0.2840 -2.9103
C 1.0303 0.4179 -3.6566
C 0.9933 -0.1432 -4.9729
C 0.0798 -1.1409 -4.9294
O -0.4582 -1.2441 -3.6807
C 0.1797 0.1801 1.6255
C 0.7574 1.3663 2.0746
C 2.0734 1.3988 2.5177
C 2.7997 0.2213 2.5011
F 4.0762 0.2424 2.9209
C 2.2595 -0.9722 2.0621
C 0.9391 -0.9852 1.6233
H -3.1431 2.0119 2.0264
H -3.6537 1.1170 3.5613
H -2.0648 -0.6729 3.0538
H -1.4525 1.1226 0.6319
H -2.5404 -1.2885 0.4915
H -1.6747 -1.7369 -1.5688
H 0.2350 0.5907 -0.9545
H 1.6397 1.2317 -3.3057
H 1.5679 0.1550 -5.8313
H -0.2878 -1.8401 -5.6566
H 0.1707 2.2764 2.0820
H 2.5349 2.3102 2.8673
H 2.8662 -1.8654 2.0583
H 0.4979 -1.9022 1.2601

Rotational constants (GHz): 0.530, 0.240, 0.182

**C=C[C@H](N/C=C\c1ccco1)c1ccc(F)cc1, C15H14FNO**

32
C15H14FNO
C 1.6573 2.6292 1.5615
C 1.0988 1.5478 2.1002
C -0.1391 0.8529 1.5921
N 0.2010 -0.5419 1.3675
C -0.8181 -1.4327 1.1156
C -0.7489 -2.5782 0.4066
C 0.3845 -3.0762 -0.3268
C 0.5615 -4.2062 -1.0710
C 1.8910 -4.1535 -1.5921
C 2.4339 -3.0021 -1.1329
O 1.5343 -2.3275 -0.3583
C -0.7635 1.5418 0.3940
C -1.6145 2.6282 0.5910
C -2.1787 3.3040 -0.4840
C -1.8786 2.8684 -1.7624
F -2.4251 3.5091 -2.8097
C -1.0449 1.7921 -1.9978
C -0.4892 1.1298 -0.9074
H 1.2340 3.1150 0.6932
H 2.5540 3.0554 1.9871
H 1.5481 1.0784 2.9679
H -0.8792 0.8654 2.4007
H 1.0477 -0.6966 0.8428
H -1.7576 -1.1698 1.5859
H -1.6316 -3.1980 0.3700
H -0.1741 -4.9750 -1.2259
H 2.3782 -4.8769 -2.2209
H 3.3942 -2.5360 -1.2496
H -1.8378 2.9540 1.5991
H -2.8413 4.1451 -0.3447
H -0.8469 1.4789 -3.0120
H 0.1508 0.2749 -1.0797

Rotational constants (GHz): 0.649, 0.233, 0.201

**O=C(Nc1[nH]ncc1OC(=O)c1nsc2c1CS2)c1nccnn1, C12H7N7O3S2**

31
C12H7N7O3S2
O -3.7747 -0.7609 0.4955
C -2.5699 -0.9122 0.5709
N -1.6440 -0.0311 0.1214
C -1.9604 1.1472 -0.5338
N -3.2166 1.4602 -0.9219
N -3.3028 2.6563 -1.5282
C -2.0599 3.1178 -1.5437
C -1.1768 2.2158 -0.9335
O 0.1581 2.5119 -0.7283
C 1.0752 1.5489 -0.8242
O 0.8422 0.3756 -0.9977
C 2.4579 2.0530 -0.6806
N 2.7328 3.3420 -0.5201
S 4.3589 3.5832 -0.3989
C 4.7407 1.9360 -0.5632
C 3.5888 1.2154 -0.7093
C 4.1592 -0.1700 -0.8241
S 5.8652 0.5783 -0.6457
C -1.9614 -2.1472 1.1972
N -2.8112 -3.0585 1.6815
C -2.2241 -4.1175 2.2081
C -0.8325 -4.2306 2.2312
N -0.0478 -3.2853 1.7321
N -0.6337 -2.2149 1.2020
H -0.6718 -0.3138 0.1178
H -4.0291 0.9046 -0.7108
H -1.8272 4.0746 -1.9766
H 4.0298 -0.6551 -1.7866
H 3.9276 -0.8431 -0.0041
H -2.8596 -4.8911 2.6185
H -0.3329 -5.0892 2.6551

Rotational constants (GHz): 0.284, 0.120, 0.087

**C[C@H](c1ccc(C(F)(F)F)nc1)[C@]1(NO)CCN[C@@H](CCO)C1, C15H22F3N3O2**

45
C15H22F3N3O2
C -2.1627 0.7220 -2.0726
C -1.6983 0.9580 -0.6375
C -0.6361 2.0268 -0.5534
C 0.4075 2.1523 -1.4642
C 1.3564 3.1560 -1.2962
C 1.2132 4.0099 -0.2164
C 2.1958 5.1246 0.0444
F 2.7616 5.0074 1.2464
F 3.1824 5.1275 -0.8621
F 1.6072 6.3202 -0.0058
N 0.2136 3.9372 0.6615
C -0.6785 2.9694 0.4819
C -1.2916 -0.3620 0.0686
N -2.5005 -1.2081 0.1203
O -3.3873 -0.6756 1.1286
C -0.7198 -0.1043 1.4660
C -0.4826 -1.4151 2.2232
N -0.1923 -2.5064 1.2847
C 0.6248 -2.0475 0.1674
C 1.1895 -3.2241 -0.6153
C 2.3614 -3.9208 0.0418
O 1.9241 -4.5090 1.2655
C -0.2629 -1.1785 -0.7318
H -1.3578 0.3503 -2.7062
H -2.9597 -0.0170 -2.0878
H -2.5291 1.6502 -2.5096
H -2.5519 1.3253 -0.0618
H 0.4855 1.4858 -2.3111
H 2.1769 3.2738 -1.9867
H -1.4873 2.9328 1.2024
H -2.1897 -2.0920 0.5194
H -4.2152 -0.5923 0.6521
H 0.2210 0.4369 1.3552
H -1.3913 0.5323 2.0401
H -1.3744 -1.6810 2.7911
H 0.3343 -1.2646 2.9385
H 0.2785 -3.2646 1.7591
H 1.4747 -1.4380 0.5203
H 0.3869 -3.9439 -0.7927
H 1.5275 -2.8646 -1.5905
H 3.1602 -3.1983 0.2356
H 2.7520 -4.6914 -0.6271
H 2.6640 -4.9656 1.6677
H -0.8032 -1.8195 -1.4335
H 0.3731 -0.5144 -1.3193

Rotational constants (GHz): 0.385, 0.126, 0.110